Reaction enthalpies from bond strengths, calculated (gas phase, 298.15 K, bond dissociation enthalpies in kcal/mol, ±0.5 kcal/mol)

CCCSC(=O)CC(=O)O + N (ammonia) → NCSC(=O)CC(=O)O + CC (ethane): ΔH 8.0 kcal/mol
  broken: C-C in CCCSC(=O)CC(=O)O 84.8, N-H in N (ammonia) 107.2
  formed: C-N in NCSC(=O)CC(=O)O 83.0, C-H in CC (ethane) 101.0